Calculated bonds broken and formed (gas phase, 298.15 K, bond dissociation enthalpies in kJ/mol, from a machine-learned potential, ±2 kJ/mol)

O=C(O)c1ccc(N[N+](=O)[O-])o1 + hydrogen chloride, Cl → O=C(O)Cl + 2-nitroaminofuran, O=[N+]([O-])Nc1ccco1; broken C-C in O=C(O)c1ccc(N[N+](=O)[O-])o1 465.2, Cl-H in hydrogen chloride, Cl 431.1; formed C-Cl in O=C(O)Cl 352.0, C-H in 2-nitroaminofuran, O=[N+]([O-])Nc1ccco1 501.1; ΔH 896.3 - 853.1 = 43.2 kJ/mol